Electron affinities of radicals (calculated, gas phase, 298.15 K, ±0.6 kcal/mol)

| radical | anion | electron affinity (kcal/mol) |
| --- | --- | --- |
| C=C[CH]C(=O)OC(C)Cc1ccc(F)cc1 | C=C[CH-]C(=O)OC(C)Cc1ccc(F)cc1 | 44.8 |